Bond dissociation enthalpy by substituent, calculated (isolated molecules, 298.15 K, ±2 kJ/mol)

{"substituent": "H", "molecule": "Cc1ccc(C2C=CC2)cc1", "product": "Cc1ccc(C2[C]=CC2)cc1 + [H]", "bond_dissociation_enthalpy_kj_per_mol": 467}
{"substituent": "vinyl", "molecule": "C=CC1=CC(c2ccc(C)cc2)C1", "product": "C=CC1=[C]C(c2ccc(C)cc2)C1 + [H]", "bond_dissociation_enthalpy_kj_per_mol": 467}
{"substituent": "2-furyl", "molecule": "Cc1ccc(C2C=C(c3ccco3)C2)cc1", "product": "Cc1ccc(C2[C]=C(c3ccco3)C2)cc1 + [H]", "bond_dissociation_enthalpy_kj_per_mol": 472}
{"substituent": "dimethylamino", "molecule": "Cc1ccc(C2C=C(N(C)C)C2)cc1", "product": "Cc1ccc(C2[C]=C(N(C)C)C2)cc1 + [H]", "bond_dissociation_enthalpy_kj_per_mol": 474}
{"substituent": "hydroxy", "molecule": "Cc1ccc(C2C=C(O)C2)cc1", "product": "Cc1ccc(C2[C]=C(O)C2)cc1 + [H]", "bond_dissociation_enthalpy_kj_per_mol": 477}

{"substituent": "phenyl", "molecule": "COCOC(=O)C(N)c1ccccc1", "product": "COCO[C]=O + N[CH]c1ccccc1", "bond_dissociation_enthalpy_kj_per_mol": 304}
{"substituent": "acetamido", "molecule": "COCOC(=O)C(N)NC(C)=O", "product": "COCO[C]=O + CC(=O)N[CH]N", "bond_dissociation_enthalpy_kj_per_mol": 350}
{"substituent": "ethyl", "molecule": "CCC(N)C(=O)OCOC", "product": "CC[CH]N + COCO[C]=O", "bond_dissociation_enthalpy_kj_per_mol": 360}
{"substituent": "bromo", "molecule": "COCOC(=O)C(N)Br", "product": "COCO[C]=O + N[CH]Br", "bond_dissociation_enthalpy_kj_per_mol": 366}
{"substituent": "fluoro", "molecule": "COCOC(=O)C(N)F", "product": "COCO[C]=O + N[CH]F", "bond_dissociation_enthalpy_kj_per_mol": 370}

{"substituent": "carboxymethyl", "molecule": "N=C(CC(=O)O)Cc1cccs1", "product": "[N]=C(CC(=O)O)Cc1cccs1 + [H]", "bond_dissociation_enthalpy_kj_per_mol": 381}
{"substituent": "vinyl", "molecule": "C=CC(=N)Cc1cccs1", "product": "C=CC(=[N])Cc1cccs1 + [H]", "bond_dissociation_enthalpy_kj_per_mol": 387}
{"substituent": "4-nitrophenyl", "molecule": "N=C(Cc1cccs1)c1ccc([N+](=O)[O-])cc1", "product": "[N]=C(Cc1cccs1)c1ccc([N+](=O)[O-])cc1 + [H]", "bond_dissociation_enthalpy_kj_per_mol": 389}
{"substituent": "2-furyl", "molecule": "N=C(Cc1cccs1)c1ccco1", "product": "[N]=C(Cc1cccs1)c1ccco1 + [H]", "bond_dissociation_enthalpy_kj_per_mol": 394}
{"substituent": "methoxy", "molecule": "COC(=N)Cc1cccs1", "product": "COC(=[N])Cc1cccs1 + [H]", "bond_dissociation_enthalpy_kj_per_mol": 418}